Reaction energies (computed, gas phase, 298.15 K, machine-learned potential, ±0.03 eV)

reaction	heat of reaction (eV)	Gibbs energy of reaction (eV)
C#CCC(N)(Cl)CC#C + Cl → C#CCC(N)CC#C + ClCl	1.488	1.447
C#CCC(N)C(Cl)C#C + Cl → C#CCC(N)CC#C + ClCl	1.183	1.152
C#CCC(C)N + O=C=O → C#CCC(N)CC(=O)O	0.265	0.760
C=CCC(N)CC(=O)O → C#CCC(N)CC(=O)O + [H][H]	1.752	1.367
C#CCC + CC(C)CCN → C#CCC(N)CC(C)C + C	-0.305	-0.202
C#CC(Cl)C(N)CC(C)C + Cl → C#CCC(N)CC(C)C + ClCl	1.203	1.169
C#CCC(N)CC(C)C → C#CCC(N)CC1CC1 + [H][H]	1.615	1.283
C#C + CCC(N)CC1CC1 → C#CCC(N)CC1CC1 + C	-0.366	-0.349
C=CCC(N)CNC(C)=O → C#CCC(N)CNC(C)=O + [H][H]	1.727	1.342
C#CCC(N)CNC(=O)CCl + Cl → C#CCC(N)CNC(C)=O + ClCl	1.165	1.111
C#CCC(N)(F)Cl + Cl → C#CCC(N)F + ClCl	1.308	1.278
C#CC(Cl)C(N)F + Cl → C#CCC(N)F + ClCl	1.054	1.032
C#CCC(N)c1ccc(C(F)(F)F)c([N+](=O)[O-])c1 + O → C#CCC(N)c1ccc(C(F)(F)F)cc1 + O[N+](=O)[O-]	0.963	0.886
C#CCC(N)c1ccc(C(F)(F)F)cc1Cl + Cl → C#CCC(N)c1ccc(C(F)(F)F)cc1 + ClCl	1.239	1.198
C#CCC(Cl)C(N)S(C)=O + Cl → C#CCCC(N)S(C)=O + ClCl	1.192	1.158
C#CCC + CC(N)S(C)=O → C#CCCC(N)S(C)=O + C	-0.156	-0.057